Calculated conformers of NC(=O)[C@@H]1C=C[C@H](Oc2ccccc2)C=C1 (gas phase, atoms numbered as in the SMILES, hydrogens last, ±0.1 kcal/mol)

conformer	shape	relative energy (kcal/mol)
1	H17-N1-C2-O3 -11°; N1-C2-C4-C5 32°; C6-C7-O8-C9 -60°; C7-O8-C9-C10 94°	0.00
2	H17-N1-C2-O3 0°; N1-C2-C4-C5 62°; C6-C7-O8-C9 158°; C7-O8-C9-C10 -178°	0.82
3	H17-N1-C2-O3 -8°; N1-C2-C4-C5 41°; C6-C7-O8-C9 158°; C7-O8-C9-C10 -179°	1.07